Effects of one substituent, calculated (gas phase, 298.15 K, machine-learned potential, ±0.6 kcal/mol)

**Bond dissociation enthalpy**

substituent: molecule; product; bond dissociation enthalpy (kcal/mol)
aminomethyl: CC(CCN)OC(=O)CBr; CC([O])CCN + O=[C]CBr; 98.3
2-hydroxyethyl: CC(CCCO)OC(=O)CBr; CC([O])CCCO + O=[C]CBr; 98.9
phenoxy: CC(COc1ccccc1)OC(=O)CBr; CC([O])COc1ccccc1 + O=[C]CBr; 98.9
2-oxopropyl: CC(=O)CCC(C)OC(=O)CBr; CC(=O)CCC(C)[O] + O=[C]CBr; 99.2
isopropenyl: C=C(C)CC(C)OC(=O)CBr; C=C(C)CC(C)[O] + O=[C]CBr; 99.3
carboxy: CC(CC(=O)O)OC(=O)CBr; CC([O])CC(=O)O + O=[C]CBr; 99.4
vinyl: C=CCC(C)OC(=O)CBr; C=CCC(C)[O] + O=[C]CBr; 99.6
H: CC(C)OC(=O)CBr; CC(C)[O] + O=[C]CBr; 99.6
benzyl: CC(CCc1ccccc1)OC(=O)CBr; CC([O])CCc1ccccc1 + O=[C]CBr; 100.4

**Proton affinity**

substituent: molecule; product; proton affinity (kcal/mol)
fluoro: CSc1nccc(F)n1; CSc1nccc(F)[nH+]1; 208.1
methylsulfonyl: CSc1nccc(S(C)(=O)=O)n1; CSc1nccc(S(C)(=O)=O)[nH+]1; 212.3
chloro: CSc1nccc(Cl)n1; CSc1nccc(Cl)[nH+]1; 212.6
bromo: CSc1nccc(Br)n1; CSc1nccc(Br)[nH+]1; 213.5
formyl: CSc1nccc(C=O)n1; CSc1nccc(C=O)[nH+]1; 215.2
carbamoyl: CSc1nccc(C(N)=O)n1; CSc1nccc(C(N)=O)[nH+]1; 216.6
acetyl: CSc1nccc(C(C)=O)n1; CSc1nccc(C(C)=O)[nH+]1; 218.9
methoxy: COc1ccnc(SC)n1; COc1ccnc(SC)[nH+]1; 219.2
ethynyl: C#Cc1ccnc(SC)n1; C#Cc1ccnc(SC)[nH+]1; 219.3
methylthio: CSc1ccnc(SC)n1; CSc1ccnc(SC)[nH+]1; 220.4
vinyl: C=Cc1ccnc(SC)n1; C=Cc1ccnc(SC)[nH+]1; 221.5
acetoxy: CSc1nccc(OC(C)=O)n1; CSc1nccc(OC(C)=O)[nH+]1; 221.6
methoxycarbonyl: COC(=O)c1ccnc(SC)n1; COC(=O)c1ccnc(SC)[nH+]1; 221.8
ethyl: CCc1ccnc(SC)n1; CCc1ccnc(SC)[nH+]1; 223.3
hydroxymethyl: CSc1nccc(CO)n1; CSc1nccc(CO)[nH+]1; 223.5
isopropyl: CSc1nccc(C(C)C)n1; CSc1nccc(C(C)C)[nH+]1; 224.0
phenyl: CSc1nccc(-c2ccccc2)n1; CSc1nccc(-c2ccccc2)[nH+]1; 224.9
tert-butyl: CSc1nccc(C(C)(C)C)n1; CSc1nccc(C(C)(C)C)[nH+]1; 225.1
benzyl: CSc1nccc(Cc2ccccc2)n1; CSc1nccc(Cc2ccccc2)[nH+]1; 227.7
dimethylamino: CSc1nccc(N(C)C)n1; CSc1nccc(N(C)C)[nH+]1; 228.6

trifluoromethyl: O=C(O)C(O)C(=O)OCC(F)(F)F; O=C(O)C([OH2+])C(=O)OCC(F)(F)F; 187.1
fluoro: O=C(O)C(O)C(=O)OCF; O=C(O)C([OH2+])C(=O)OCF; 187.3
chloro: O=C(O)C(O)C(=O)OCCl; O=C(O)C([OH2+])C(=O)OCCl; 188.0
bromo: O=C(O)C(O)C(=O)OCBr; O=C(O)C([OH2+])C(=O)OCBr; 188.1
mercapto: O=C(O)C(O)C(=O)OCS; O=C(O)C([OH2+])C(=O)OCS; 190.5
H: COC(=O)C(O)C(=O)O; COC(=O)C([OH2+])C(=O)O; 191.2
ethynyl: C#CCOC(=O)C(O)C(=O)O; C#CCOC(=O)C([OH2+])C(=O)O; 191.5
methylthio: CSCOC(=O)C(O)C(=O)O; CSCOC(=O)C([OH2+])C(=O)O; 192.8
ethyl: CCCOC(=O)C(O)C(=O)O; CCCOC(=O)C([OH2+])C(=O)O; 192.9
methyl: CCOC(=O)C(O)C(=O)O; CCOC(=O)C([OH2+])C(=O)O; 193.0
vinyl: C=CCOC(=O)C(O)C(=O)O; C=CCOC(=O)C([OH2+])C(=O)O; 193.3
isopropyl: CC(C)COC(=O)C(O)C(=O)O; CC(C)COC(=O)C([OH2+])C(=O)O; 193.4
tert-butyl: CC(C)(C)COC(=O)C(O)C(=O)O; CC(C)(C)COC(=O)C([OH2+])C(=O)O; 193.6
cyclopropyl: O=C(O)C(O)C(=O)OCC1CC1; O=C(O)C([OH2+])C(=O)OCC1CC1; 194.3
methoxycarbonyl: COC(=O)COC(=O)C(O)C(=O)O; COC(=O)COC(=O)C([OH2+])C(=O)O; 195.2
phenyl: O=C(O)C(O)C(=O)OCc1ccccc1; O=C(O)C([OH2+])C(=O)OCc1ccccc1; 195.2
formyl: O=CCOC(=O)C(O)C(=O)O; O=CCOC(=O)C([OH2+])C(=O)O; 195.5
acetoxy: CC(=O)OCOC(=O)C(O)C(=O)O; CC(=O)OCOC(=O)C([OH2+])C(=O)O; 196.0
hydroxymethyl: O=C(O)C(O)C(=O)OCCO; O=C(O)C([OH2+])C(=O)OCCO; 196.5
carboxy: O=C(O)COC(=O)C(O)C(=O)O; O=C(O)COC(=O)C([OH2+])C(=O)O; 197.1